Tautomers, computed (isolated molecules, 298.15 K, ±0.4 to 0.9 kcal/mol)

tautomer A	tautomer B	ΔH (A to B) (kcal/mol)	ΔG (A to B) (kcal/mol)
NC(=O)c1occ([N+](=O)[O-])c1COC1CCCSC1	N=C(O)c1occ([N+](=O)[O-])c1COC1CCCSC1	12.9	13.2
NC(=O)c1occc1SCn1nnc(C(F)(F)F)n1	N=C(O)c1occc1SCn1nnc(C(F)(F)F)n1	14.1	14.7
NC(=O)c1onnc1NC(=O)C(F)(F)F	N=C(O)c1onnc1NC(=O)C(F)(F)F	14.3	14.7
NC(=O)c1onnc1NC(=O)C(F)(F)F	NC(O)=C1ON=NC1=NC(=O)C(F)(F)F	24.7	25.0
NC(=O)c1onnc1NC(=O)C(F)(F)F	NC(=O)C1ON=NC1=NC(=O)C(F)(F)F	21.8	22.2
NC(=O)c1onnc1NC(=O)C(F)(F)F	N=C(O)C1ON=NC1=NC(=O)C(F)(F)F	36.0	36.6
NC(=O)c1sccc1Cl	N=C(O)c1sccc1Cl	12.3	12.8
NC(=O)c1sncc1CC(=O)c1cccc2nnsc12	N=C(O)C1SN=CC1=CC(=O)c1cccc2nnsc12	32.3	32.1
NC(=O)c1sncc1CC(=O)c1cccc2nnsc12	N=C(O)c1sncc1C=C(O)c1cccc2nnsc12	22.6	22.5
NC(=O)c1sncc1CC(=O)c1cccc2nnsc12	NC(=O)C1SN=CC1=CC(=O)c1cccc2nnsc12	18.6	18.3
NC(=O)c1sncc1CC(=O)c1cccc2nnsc12	NC(=O)c1sncc1C=C(O)c1cccc2nnsc12	7.3	7.5
NC(=O)n1ccnc1	N=C(O)n1ccnc1	14.2	14.4
NC(=O)n1ccnn1	N=C(O)n1ccnn1	15.8	16.3
NC(=O)n1cnc(NC(=O)c2cccc3c2CCSC3)c1	NC(=O)n1cnc(N=C(O)c2cccc3c2CCSC3)c1	7.8	8.3
NC(=O)n1cnc(NC(=O)c2cccc3c2CCSC3)c1	N=C(O)n1cnc(NC(=O)c2cccc3c2CCSC3)c1	15.9	16.0
NC(=O)n1cnc(NC(=O)c2cccc3c2CCSC3)c1	N=C(O)n1cnc(N=C(O)c2cccc3c2CCSC3)c1	22.7	23.3